## Electron affinities of radicals, computed (gas phase, 298.15 K, ±0.5 kcal/mol)

radical,anion,electron affinity (kcal/mol)
CC(C)c1cccnc1[O],CC(C)c1cccnc1[O-],62.0